Reaction enthalpies from bond strengths, computed (gas phase, 298.15 K, bond dissociation enthalpies in kJ/mol, ±2 kJ/mol)

CC(=O)c1nc(C(C)C)cs1 + hydrogen ([H][H]) → CC(C)c1cscn1 + acetaldehyde (CC=O); broken C-C in CC(=O)c1nc(C(C)C)cs1 410, H-H in hydrogen ([H][H]) 435; formed C-H in CC(C)c1cscn1 465, C-H in acetaldehyde (CC=O) 373; ΔH 845 - 838 = 7 kJ/mol

COC(=O)N1CC([N+](=O)[O-])CC1=O + hydrogen ([H][H]) → methane (C) + O=C(O)N1CC([N+](=O)[O-])CC1=O; broken C-O in COC(=O)N1CC([N+](=O)[O-])CC1=O 370, H-H in hydrogen ([H][H]) 435; formed C-H in methane (C) 438, O-H in O=C(O)N1CC([N+](=O)[O-])CC1=O 485; ΔH 805 - 923 = -118 kJ/mol

CSc1cc(-c2ccc(Cl)cc2)n[nH]1 + chlorine (ClCl) → Clc1ccc(Cl)cc1 + CSc1cc(Cl)n[nH]1; broken C-C in CSc1cc(-c2ccc(Cl)cc2)n[nH]1 522, Cl-Cl in chlorine (ClCl) 242; formed C-Cl in Clc1ccc(Cl)cc1 406, C-Cl in CSc1cc(Cl)n[nH]1 412; ΔH 764 - 818 = -54 kJ/mol